# Tautomers, calculated (isolated molecules, 298.15 K, from a machine-learned potential, ±2 kJ/mol)

| tautomer A | tautomer B | ΔH (A to B) (kJ/mol) | ΔG (A to B) (kJ/mol) |
| --- | --- | --- | --- |
| CC(=O)C1CCN(C2CC2)C(=O)C1 | C=C(O)C1CCN(C2CC2)C(=O)C1 | 46.1 | 48.9 |
| CC(=O)C1CCN(C2CC2)C(=O)C1 | C=C(O)C1C=C(O)N(C2CC2)CC1 | 135.7 | 141.0 |
| CC(=O)C1CCN(C2CC2)C(=O)C1 | CC(O)=C1C=C(O)N(C2CC2)CC1 | 113.8 | 116.4 |
| CC(=O)C1CCN(C2CC2)C(=O)C1 | CC(=O)C1C=C(O)N(C2CC2)CC1 | 84.8 | 86.6 |